Reaction energies, calculated (isolated molecules, 298.15 K, ±0.5 to 1 kcal/mol)

reaction: type, reaction enthalpy (kcal/mol), ΔG (kcal/mol), log10 K
OCCCCBr + Cl = OCCCCCl + Br: exchange of bromine for chlorine, 2.2, 2.1, -1.6
CC(=O)C=Cc1ccc([N+](=O)[O-])cc1 + O[N+](=O)[O-] = CC(=O)C=Cc1ccc([N+](=O)[O-])c([N+](=O)[O-])c1 + O: nitration of the aromatic ring with nitric acid, -18.7, -17.3, 12.7
[N-]=[N+]=NC(=O)CCC(=O)O + CO = COC(=O)CCC(=O)N=[N+]=[N-] + O: esterification with methanol, -5.1, -3.7, 2.7
CCc1cc(N)nc(N)c1 + C = CC + Cc1cc(N)nc(N)c1: exchange of groups with methane, 2.5, 1.2, -0.9
CC(=O)OC(N)C(=O)NC[N+](=O)[O-] + 3 [H][H] = CC(=O)OC(N)C(=O)NCN + 2 O: reduction of the nitro group with hydrogen, -107.6, -104.4, 76.6
C=CC(=O)CCC#N + Cl = N#CCCC(=O)CCCl: addition of hydrogen chloride to the C=C bond, -13.6, -3.0, 2.2
C=CC=C(C=O)C(=O)C(=O)O + O = C=CC(O)C(C=O)C(=O)C(=O)O: addition of water to the C=C bond, -1.5, 9.6, -7.1
CN(C)c1cccc2cc(S(C)(=O)=O)[nH]c12 + O[N+](=O)[O-] = CN(C)c1cc([N+](=O)[O-])cc2cc(S(C)(=O)=O)[nH]c12 + O: nitration of the aromatic ring with nitric acid, -31.6, -30.1, 22.0
CC#CC(O)COC = CC#CC=COC + O: loss of water, 2.6, -8.1, 6.0
C=CCC(O)C(O)C=O + O = C=CCC(O)C(O)C(O)O: hydration of the carbonyl group, -7.2, 4.3, -3.1
c1ccc(-c2cccc(CCC3CC3)c2)cc1 + ClCl = ClC(Cc1cccc(-c2ccccc2)c1)C1CC1 + Cl: chlorination of a saturated carbon, -32.3, -31.3, 23.0